**Conformers (computed, isolated molecules, atoms numbered as in the SMILES, hydrogens last, ±0.1 kcal/mol)**

C=C[C@@H](C#N)C[C@@H](C=C)B(O)O

conformer: shape | energy above the lowest (kcal/mol)
1: C1-C2-C3-C4 122°; C2-C3-C6-C7 64°; C3-C6-C7-C8 63°; C6-C7-C8-C9 29°; C6-C7-B10-O11 -105° | 0.00
2: C1-C2-C3-C4 125°; C2-C3-C6-C7 -172°; C3-C6-C7-C8 -176°; C6-C7-C8-C9 -124°; C6-C7-B10-O11 89° | 2.76
3: C1-C2-C3-C4 128°; C2-C3-C6-C7 -64°; C3-C6-C7-C8 167°; C6-C7-C8-C9 13°; C6-C7-B10-O11 -45° | 4.27

FC[C@@H](F)OC(F)(F)F

1: F1-C2-C3-F4 173°; C2-C3-O5-C6 154°; C3-O5-C6-F7 -60° | 0.00
2: F1-C2-C3-F4 -63°; C2-C3-O5-C6 152°; C3-O5-C6-F7 -64° | 1.50
3: F1-C2-C3-F4 69°; C2-C3-O5-C6 -47°; C3-O5-C6-F7 -169° | 2.72
4: F1-C2-C3-F4 76°; C2-C3-O5-C6 -68°; C3-O5-C6-F7 -72° | 3.19

Cc1c[nH]nc1[C@@](C)(c1cnncc1C(F)F)C(C)C

1: N5-C6-C7-C8 117°; C6-C7-C9-C10 -131°; C13-C14-C15-F16 67°; C6-C7-C18-C19 72° | 0.00
2: N5-C6-C7-C8 13°; C6-C7-C9-C10 121°; C13-C14-C15-F16 -43°; C6-C7-C18-C19 168° | 0.67
3: N5-C6-C7-C8 28°; C6-C7-C9-C10 134°; C13-C14-C15-F16 58°; C6-C7-C18-C19 -56° | 0.97
4: N5-C6-C7-C8 -165°; C6-C7-C9-C10 148°; C13-C14-C15-F16 116°; C6-C7-C18-C19 -66° | 2.71
5: N5-C6-C7-C8 -93°; C6-C7-C9-C10 -139°; C13-C14-C15-F16 58°; C6-C7-C18-C19 -178° | 2.79

CS(=O)(=O)Cn1ncc2c(S)cnnc21

1: C1-S2-C5-N6 -76°; S2-C5-N6-N7 75°; C9-C10-S11-H22 -180° | 0.00
2: C1-S2-C5-N6 65°; S2-C5-N6-N7 89°; C9-C10-S11-H22 -180° | 0.15
3: C1-S2-C5-N6 68°; S2-C5-N6-N7 89°; C9-C10-S11-H22 -2° | 0.47
4: C1-S2-C5-N6 -76°; S2-C5-N6-N7 75°; C9-C10-S11-H22 0° | 0.54

OCc1ccc2ccc(C(F)(F)F)nc2c1

1: H17-O1-C2-C3 61°; O1-C2-C3-C4 53°; C8-C9-C10-F11 2° | 0.00
2: H17-O1-C2-C3 -173°; O1-C2-C3-C4 41°; C8-C9-C10-F11 -178° | 1.17
3: H17-O1-C2-C3 -175°; O1-C2-C3-C4 -109°; C8-C9-C10-F11 46° | 2.41

COC(=O)[C@@H]1NCO[C@@H]2[C@@H](CO)CN[C@H](C(C)(C)C)[C@@H]21

1: C1-O2-C3-O4 7°; O2-C3-C5-N6 -129°; C9-C10-C11-O12 -175°; C10-C11-O12-H32 -70°; N14-C15-C16-C17 -50°; C3 on C5 axial; C10 on C9 axial; C15 on C20 equatorial; O8 on C9 equatorial; C11 on C10 equatorial; C16 on C15 equatorial; C5 on C20 axial | 0.00
2: C1-O2-C3-O4 -6°; O2-C3-C5-N6 52°; C9-C10-C11-O12 -176°; C10-C11-O12-H32 176°; N14-C15-C16-C17 -173°; C3 on C5 axial; C10 on C9 axial; C15 on C20 equatorial; O8 on C9 equatorial; C11 on C10 equatorial; C16 on C15 equatorial; C5 on C20 axial | 0.22
3: C1-O2-C3-O4 -5°; O2-C3-C5-N6 53°; C9-C10-C11-O12 -174°; C10-C11-O12-H32 -72°; N14-C15-C16-C17 -173°; C3 on C5 axial; C10 on C9 axial; C15 on C20 equatorial; O8 on C9 equatorial; C11 on C10 equatorial; C16 on C15 equatorial; C5 on C20 axial | 1.00
4: C1-O2-C3-O4 -7°; O2-C3-C5-N6 42°; C9-C10-C11-O12 -71°; C10-C11-O12-H32 44°; N14-C15-C16-C17 68°; hydrogen bond O12-H···O8 1.97 Å | 1.52
5: C1-O2-C3-O4 6°; O2-C3-C5-N6 -129°; C9-C10-C11-O12 -87°; C10-C11-O12-H32 169°; N14-C15-C16-C17 -51°; C3 on C5 axial; C10 on C9 axial; C15 on C20 equatorial; O8 on C9 equatorial; C11 on C10 equatorial; C16 on C15 equatorial; C5 on C20 axial | 2.09